Computed bonds broken and formed (isolated molecules, 298.15 K, bond dissociation enthalpies in kcal/mol, from a machine-learned potential, ±0.6 kcal/mol)

CP(CC(F)F)c1ccc(NC(=O)c2nnc3nn[nH]c3n2)cc1 + Cl → CP(c1ccc(NC(=O)c2nnc3nn[nH]c3n2)cc1)C(Cl)C(F)F + [H][H]: ΔH 19.1 kcal/mol
  broken: C-H in CP(CC(F)F)c1ccc(NC(=O)c2nnc3nn[nH]c3n2)cc1 96.3, Cl-H in Cl 103.0
  formed: C-Cl in CP(c1ccc(NC(=O)c2nnc3nn[nH]c3n2)cc1)C(Cl)C(F)F 76.1, H-H in [H][H] 104.1

C#CC1CC(=O)N(C#N)C1 + [H][H] → C#C + N#CN1CCCC1=O: ΔH -5.8 kcal/mol
  broken: C-C in C#CC1CC(=O)N(C#N)C1 121.8, H-H in [H][H] 104.1
  formed: C-H in C#C 133.2, C-H in N#CN1CCCC1=O 98.5

CC(=O)COC(=O)C(O)S(C)(=O)=O + OO → CO + CS(=O)(=O)C(O)C(=O)OCC(=O)O: ΔH -64.3 kcal/mol
  broken: C-C in CC(=O)COC(=O)C(O)S(C)(=O)=O 86.9, O-O in OO 50.1
  formed: C-O in CO 91.8, C-O in CS(=O)(=O)C(O)C(=O)OCC(=O)O 109.5

COC(=O)N1CCC(SC)C1 + O → CO + COC(=O)N1CCC(S)C1: ΔH 13.5 kcal/mol
  broken: C-S in COC(=O)N1CCC(SC)C1 74.5, O-H in O 118.6
  formed: C-O in CO 91.8, S-H in COC(=O)N1CCC(S)C1 87.8